## Computed effects of one substituent (gas phase, 298.15 K, ±2 kJ/mol)

### Bond dissociation enthalpy

substituent,molecule,product,bond dissociation enthalpy (kJ/mol)
methoxycarbonyl,COOc1cccc(CC(=O)OC)c1,COOc1[c]c(CC(=O)OC)ccc1 + [H],481
H,COOc1cccc(C)c1,COOc1[c]c(C)ccc1 + [H],477
acetoxy,COOc1cccc(COC(C)=O)c1,COOc1[c]c(COC(C)=O)ccc1 + [H],481
cyclopropyl,COOc1cccc(CC2CC2)c1,COOc1[c]c(CC2CC2)ccc1 + [H],476
methoxy,COCc1cccc(OOC)c1,COCc1[c]c(OOC)ccc1 + [H],481

substituent,molecule,product,bond dissociation enthalpy (kJ/mol)
bromo,COC(=O)c1cc2ccc(Br)cc2o1,COC(=O)c1cc2ccc(Br)[c]c2o1 + [H],488
carboxy,COC(=O)c1cc2ccc(C(=O)O)cc2o1,COC(=O)c1cc2ccc(C(=O)O)[c]c2o1 + [H],487
methylsulfonyl,COC(=O)c1cc2ccc(S(C)(=O)=O)cc2o1,COC(=O)c1cc2ccc(S(C)(=O)=O)[c]c2o1 + [H],490
dimethylamino,COC(=O)c1cc2ccc(N(C)C)cc2o1,COC(=O)c1cc2ccc(N(C)C)[c]c2o1 + [H],478
H,COC(=O)c1cc2ccccc2o1,COC(=O)c1cc2ccc[c]c2o1 + [H],482

### Deprotonation enthalpy

substituent,molecule,product,deprotonation enthalpy (kJ/mol)
H,CC(=O)OC(C)c1ccccc1,[CH2-]C(=O)OC(C)c1ccccc1,1541
dimethylamino,CC(=O)OC(CN(C)C)c1ccccc1,[CH2-]C(=O)OC(CN(C)C)c1ccccc1,1534
methoxy,COCC(OC(C)=O)c1ccccc1,[CH2-]C(=O)OC(COC)c1ccccc1,1533
methylthio,CSCC(OC(C)=O)c1ccccc1,[CH2-]C(=O)OC(CSC)c1ccccc1,1524
methylsulfonyl,CC(=O)OC(CS(C)(=O)=O)c1ccccc1,[CH2-]C(=O)OC(CS(C)(=O)=O)c1ccccc1,1488